Enthalpies of isomers (calculated, gas phase, 298.15 K)

**C14H17Cl (±0.011 eV)**

{"isomer": "C=C[C@H](Cc1ccccc1)C[C@H](Cl)C=C", "delta_h_relative_to_the_lowest_isomer_listed_ev": 0.000}
{"isomer": "C=C[C@H](Cc1ccccc1)C[C@@H](Cl)C=C", "delta_h_relative_to_the_lowest_isomer_listed_ev": 0.000}

**C6H5N5 (±0.02 eV)**

{"isomer": "C=Cc1nncc2nn[nH]c12", "delta_h_relative_to_the_lowest_isomer_listed_ev": 0.000}
{"isomer": "C=Cn1nnc2nnccc21", "delta_h_relative_to_the_lowest_isomer_listed_ev": 0.278}

**C3H4N2O6 (±0.02 eV)**

{"isomer": "COC(=O)N(C(=O)O)[N+](=O)[O-]", "delta_h_relative_to_the_lowest_isomer_listed_ev": 0.000}
{"isomer": "CC(=O)ON(C(=O)O)[N+](=O)[O-]", "delta_h_relative_to_the_lowest_isomer_listed_ev": 1.249}
{"isomer": "NC(=O)CC(=O)OO[N+](=O)[O-]", "delta_h_relative_to_the_lowest_isomer_listed_ev": 2.577}
{"isomer": "O=C(C[N+](=O)[O-])OC[N+](=O)[O-]", "delta_h_relative_to_the_lowest_isomer_listed_ev": 2.620}
{"isomer": "O=C(CO[N+](=O)[O-])C[N+](=O)[O-]", "delta_h_relative_to_the_lowest_isomer_listed_ev": 4.130}

**C15H23N3O3 (±0.04 eV)**

{"isomer": "CC(C)(C)[C@]1(C(=O)Oc2cn[nH]c2)CCC[C@H](C(N)=O)C1", "delta_h_relative_to_the_lowest_isomer_listed_ev": 0.000}
{"isomer": "CNC(=O)c1cnccc1COCN1CCCCCOC1", "delta_h_relative_to_the_lowest_isomer_listed_ev": 1.435}
{"isomer": "CCO[C@]1(CC(=O)c2cncnn2)CC[C@@H](C)CCCO1", "delta_h_relative_to_the_lowest_isomer_listed_ev": 2.255}
{"isomer": "ONc1cncc(OC[C@H]2CCCOC[C@@H]3CCC[C@H]32)n1", "delta_h_relative_to_the_lowest_isomer_listed_ev": 2.783}